Computed enthalpies of homolysis (gas phase, 298.15 K, ±2 kJ/mol)

**CCNC(=O)NCCc1ccccc1**

bond	radicals formed	enthalpy of homolysis (kJ/mol)
C-C	[CH3] (methyl radical) + [CH2]NC(=O)NCCc1ccccc1	351
C-N	[CH2]C (ethyl radical) + [NH]C(=O)NCCc1ccccc1	379
C-N	CC[NH] + O=[C]NCCc1ccccc1	395
C-N	CCN[C]=O + [NH]CCc1ccccc1	399
C-N	CCNC([NH])=O + [CH2]Cc1ccccc1	387
C-C	[CH2]NC(=O)NCC + [CH2]c1ccccc1 (benzyl radical)	305
C-C	[CH2]CNC(=O)NCC + [c]1ccccc1 (phenyl radical)	440
C-H	[CH2]CNC(=O)NCCc1ccccc1 + [H] (hydrogen atom)	427
C-H	C[CH]NC(=O)NCCc1ccccc1 + [H] (hydrogen atom)	389
N-H	CC[N]C(=O)NCCc1ccccc1 + [H] (hydrogen atom)	429
N-H	CCNC(=O)[N]CCc1ccccc1 + [H] (hydrogen atom)	430
C-H	CCNC(=O)N[CH]Cc1ccccc1 + [H] (hydrogen atom)	395
C-H	CCNC(=O)NC[CH]c1ccccc1 + [H] (hydrogen atom)	377
C-H	CCNC(=O)NCCc1[c]cccc1 + [H] (hydrogen atom)	470
C-H	CCNC(=O)NCCc1c[c]ccc1 + [H] (hydrogen atom)	471
C-H	CCNC(=O)NCCc1cc[c]cc1 + [H] (hydrogen atom)	472

**CCNC(=O)NCN**

bond	radicals formed	enthalpy of homolysis (kJ/mol)
C-C	[CH3] (methyl radical) + [CH2]NC(=O)NCN	350
C-N	[CH2]C (ethyl radical) + [NH]C(=O)NCN	377
C-N	CC[NH] + NCN[C]=O	393
C-N	CCN[C]=O + [NH]CN	394
C-N	CCNC([NH])=O + [CH2]N	363
C-N	[CH2]NC(=O)NCC + [NH2] (amino radical)	347
C-H	[CH2]CNC(=O)NCN + [H] (hydrogen atom)	428
C-H	C[CH]NC(=O)NCN + [H] (hydrogen atom)	392
N-H	CC[N]C(=O)NCN + [H] (hydrogen atom)	424
N-H	CCNC(=O)[N]CN + [H] (hydrogen atom)	427
C-H	CCNC(=O)N[CH]N + [H] (hydrogen atom)	385
N-H	CCNC(=O)NC[NH] + [H] (hydrogen atom)	426

**CCNC(=O)NCN(C)C**

bond	radicals formed	enthalpy of homolysis (kJ/mol)
C-C	[CH3] (methyl radical) + [CH2]NC(=O)NCN(C)C	350
C-N	[CH2]C (ethyl radical) + CN(C)CNC([NH])=O	385
C-N	CC[NH] + CN(C)CN[C]=O	398
C-N	CCN[C]=O + CN(C)C[NH]	402
C-N	CCNC([NH])=O + [CH2]N(C)C	362
C-N	[CH2]NC(=O)NCC + C[N]C	325
C-N	CCNC(=O)NC[N]C + [CH3] (methyl radical)	341
C-H	[CH2]CNC(=O)NCN(C)C + [H] (hydrogen atom)	428
C-H	C[CH]NC(=O)NCN(C)C + [H] (hydrogen atom)	399
N-H	CC[N]C(=O)NCN(C)C + [H] (hydrogen atom)	438
N-H	CCNC(=O)[N]CN(C)C + [H] (hydrogen atom)	438
C-H	CCNC(=O)N[CH]N(C)C + [H] (hydrogen atom)	388
C-H	[CH2]N(C)CNC(=O)NCC + [H] (hydrogen atom)	392

**CCNC(=O)NCOC(C)=O**

bond	radicals formed	enthalpy of homolysis (kJ/mol)
C-C	[CH3] (methyl radical) + [CH2]NC(=O)NCOC(C)=O	353
C-N	[CH2]C (ethyl radical) + CC(=O)OCNC([NH])=O	385
C-N	CC[NH] + CC(=O)OCN[C]=O	400
C-N	CCN[C]=O + CC(=O)OC[NH]	406
C-N	CCNC([NH])=O + [CH2]OC(C)=O	396
C-O	[CH2]NC(=O)NCC + CC([O])=O	365
C-O	CCNC(=O)NC[O] + C[C]=O (acetyl radical)	423
C-C	CCNC(=O)NCO[C]=O + [CH3] (methyl radical)	396
C-H	[CH2]CNC(=O)NCOC(C)=O + [H] (hydrogen atom)	428
C-H	C[CH]NC(=O)NCOC(C)=O + [H] (hydrogen atom)	391
N-H	CC[N]C(=O)NCOC(C)=O + [H] (hydrogen atom)	434
N-H	CCNC(=O)[N]COC(C)=O + [H] (hydrogen atom)	443
C-H	CCNC(=O)N[CH]OC(C)=O + [H] (hydrogen atom)	413
C-H	[CH2]C(=O)OCNC(=O)NCC + [H] (hydrogen atom)	412